Distorted molecules, calculated forces (eV/Å, ±0.009) and positions (Å). Atoms in the order of the SMILES, hydrogens last

## CP(C)[C@H](CC1CC1)N=O

Energy above the relaxed shape: 5.599 eV

atom Fx Fy Fz x y z
C1 -4.571 6.395 -7.808 0.050 -2.980 -0.046
P2 0.389 -0.386 1.191 1.163 -1.557 -0.537
C3 -1.042 -1.887 -0.304 1.305 -1.738 -2.319
C4 2.851 2.366 -6.327 0.126 -0.041 -0.401
C5 0.671 -4.058 5.043 -0.297 0.400 0.887
C6 -0.889 -1.119 -4.687 -0.956 1.665 1.152
C7 -1.495 2.489 4.580 -0.845 2.382 2.341
C8 6.830 -4.094 3.012 -0.136 2.882 1.155
N9 -2.120 -9.834 14.632 -1.012 -0.187 -1.480
O10 1.001 8.853 -13.102 -1.050 0.362 -2.392
H11 3.031 0.014 2.351 -1.007 -2.982 -0.867
H12 3.768 -6.676 -0.869 0.540 -3.739 -0.298
H13 -2.116 0.554 6.125 -0.316 -2.725 0.799
H14 -0.100 0.609 -0.242 0.350 -1.910 -2.809
H15 0.546 2.485 -0.775 1.940 -1.065 -2.778
H16 0.176 -1.192 0.859 1.877 -2.583 -2.665
H17 -0.986 -0.955 1.911 0.816 0.711 -1.059
H18 1.354 2.240 -0.357 -0.995 -0.544 1.252
H19 -1.836 -0.169 -1.309 0.660 0.356 1.602
H20 -0.706 0.381 0.354 -1.809 1.738 0.497
H21 0.500 -0.899 -0.224 -1.689 3.039 2.658
H22 -0.017 0.509 -1.083 -0.352 1.932 3.235
H23 -1.813 4.812 -2.743 -0.208 3.680 0.620
H24 -3.427 -0.440 -0.227 1.123 2.785 1.234

## CS(=O)(=O)/C=C\C=C/[N+](=O)[O-]

Energy above the relaxed shape: 0.363 eV

atom Fx Fy Fz x y z
C1 -0.856 0.200 -1.411 0.320 2.695 1.429
S2 3.207 0.197 0.954 0.236 1.002 1.869
O3 -0.668 -0.025 0.003 -0.238 0.901 3.211
O4 -0.930 -0.001 -0.264 1.563 0.474 1.607
C5 -0.832 -2.162 -2.268 -0.927 0.371 0.811
C6 2.057 1.316 2.046 -0.817 -0.526 -0.237
C7 -1.843 0.265 -0.563 0.485 -1.078 -0.667
C8 1.136 -1.160 -0.533 0.685 -1.861 -1.723
N9 1.334 -1.407 -1.577 -0.307 -2.438 -2.592
O10 -2.280 0.652 0.178 -1.434 -2.061 -2.496
O11 0.091 1.170 1.405 0.062 -3.294 -3.437
H12 0.301 0.087 0.202 -0.686 3.123 1.493
H13 -0.151 -0.224 0.548 0.679 2.798 0.388
H14 0.279 0.251 0.569 1.022 3.158 2.088
H15 -0.789 0.403 0.183 -1.909 0.646 1.102
H16 -0.783 -0.200 -0.363 -1.687 -0.838 -0.741
H17 0.759 0.408 0.716 1.359 -0.812 -0.146
H18 -0.034 0.232 0.175 1.653 -2.261 -2.001